**Computed conformers of CC[C@H]1OCS[C@H]2C[C@H](CC(=O)c3ncccn3)[C@]12C(N)=O (isolated molecules, atoms numbered as in the SMILES, hydrogens last, from a machine-learned potential, ±0.1 kcal/mol)**

conformer: shape | relative energy (kcal/mol)
1: C1-C2-C3-O4 72°; C8-C9-C10-C11 -167°; C9-C10-C11-O12 118°; C10-C11-C13-N14 -26°; C9-C19-C20-N21 132°; C2 on C3 equatorial; C8 on C7 equatorial; C9 on C19 equatorial; C20 on C19 axial | 0.00
2: C1-C2-C3-O4 69°; C8-C9-C10-C11 -175°; C9-C10-C11-O12 -46°; C10-C11-C13-N14 -9°; C9-C19-C20-N21 -173°; C2 on C3 equatorial; C8 on C7 equatorial; C9 on C19 equatorial; C20 on C19 axial; hydrogen bond N21-H···O4 1.99 Å | 1.69
3: C1-C2-C3-O4 66°; C8-C9-C10-C11 73°; C9-C10-C11-O12 -104°; C10-C11-C13-N14 14°; C9-C19-C20-N21 -173°; C2 on C3 equatorial; C8 on C7 equatorial; C9 on C19 equatorial; C20 on C19 axial; hydrogen bond N21-H···O4 1.98 Å | 1.87